# Computed isomers (isolated molecules, 298.15 K)

## C9H15NO (±0.9 kJ/mol)

isomer,relative enthalpy (kJ/mol)
C1N[C@H]2C[C@H]3C[C@H]3C[C@H]2CO1,0.0
C1N[C@H]2C[C@@H]3C[C@H]3C[C@H]2CO1,131.1

## C9H11BrOS (±2 kJ/mol)

isomer,relative enthalpy (kJ/mol)
CSC[C@H](Br)Oc1ccccc1,29.6
CC(=O)[C@H](Br)CCc1cccs1,4.9
C[S@](=O)[C@H](Br)Cc1ccccc1,60.3
CC(=O)CC[C@H](Br)c1cccs1,0.0
COc1ccc([C@H](Br)CS)cc1,28.0
Br[C@H](CC[C@@H]1CO1)c1cccs1,124.0
S[C@H](Br)CCOc1ccccc1,35.3
COc1ccc(C[C@H](S)Br)cc1,38.6
CCOc1cc(Br)cc(SC)c1,32.5
CCOc1ccccc1SCBr,39.1

## C11H17OP (±2 kJ/mol)

isomer,relative enthalpy (kJ/mol)
CP(C)COCCc1ccccc1,52.2
Cc1ccc(C[C@H](O)P(C)C)cc1,0.0
CP(C)c1cccc(CCCO)c1,12.4